Calculated positions (Å), relaxed molecules. Atoms in no particular order

C1: at (2.728, -0.910, 1.984)
H2: at (1.339, 1.398, 1.194)
H3: at (3.583, -1.577, 2.060)
H4: at (-0.912, -1.399, -0.994)
H5: at (-0.388, 0.803, -2.612)
O6: at (-2.900, 0.399, -1.998)
C7: at (1.218, 0.709, 0.359)
H8: at (1.802, -1.442, 2.186)
C9: at (-3.239, -0.456, 0.430)
H10: at (0.431, 2.279, -0.871)
C11: at (1.005, 1.364, -1.006)
C12: at (-0.709, -0.351, -0.784)
H13: at (1.945, 1.613, -1.494)
H14: at (0.847, -0.409, -2.244)
S15: at (-2.289, 0.496, -0.706)
C16: at (0.011, -0.193, 0.554)
O17: at (-2.041, 1.790, -0.131)
O18: at (-0.328, -0.704, 1.591)
O19: at (2.423, -1.483, -0.573)
H20: at (2.849, -0.066, 2.661)
C21: at (0.188, 0.341, -1.814)
H22: at (-2.711, -0.516, 1.376)
H23: at (-3.407, -1.442, 0.005)
S24: at (2.733, -0.318, 0.293)
H25: at (-4.180, 0.078, 0.537)

SMILES: C[S@@](=O)[C@H]1CC[C@H](S(C)(=O)=O)C1=O

---

H1: at (1.106, 2.412, 0.968)
C2: at (0.620, -0.160, -1.250)
C3: at (-0.062, 0.675, 3.632)
H4: at (1.333, 0.133, -3.387)
H5: at (-2.387, 1.155, -0.653)
H6: at (-0.650, -1.907, -0.993)
C7: at (0.544, 1.675, 1.526)
H8: at (-1.815, 0.698, -2.103)
N9: at (-1.730, 0.533, -1.109)
C10: at (0.642, -0.440, -2.772)
H11: at (0.915, -2.132, -0.175)
C12: at (-0.300, 0.799, 0.845)
H13: at (1.622, 0.124, -0.923)
C14: at (0.664, 1.616, 2.910)
C15: at (-0.371, 0.840, -0.663)
C16: at (-1.026, -0.141, 1.577)
C17: at (0.413, -1.673, -1.024)
H18: at (1.319, 2.306, 3.424)
H19: at (-1.688, -0.817, 1.054)
H20: at (-0.357, -0.381, -3.203)
C21: at (0.993, -1.907, -2.436)
H22: at (-1.475, -0.937, 3.516)
H23: at (-0.048, 1.842, -0.978)
H24: at (0.027, 0.628, 4.708)
H25: at (0.546, -2.687, -3.048)
C26: at (-0.907, -0.203, 2.961)
H27: at (2.072, -2.053, -2.402)

SMILES: N[C@@H](c1ccccc1)C1CCC1

---

C1: at (1.536, -1.628, -0.264)
O2: at (0.202, 2.393, -0.967)
H3: at (-0.404, -0.131, -1.408)
H4: at (3.486, -2.304, 0.251)
O5: at (0.622, -2.326, -0.636)
C6: at (2.970, -1.914, -0.628)
H7: at (-3.187, -0.346, 3.001)
C8: at (-1.168, 0.326, -0.784)
C9: at (-2.157, -0.403, 2.668)
H10: at (3.482, -0.999, -0.925)
H11: at (-1.813, 2.386, -0.326)
C12: at (-0.603, 2.438, -2.151)
H13: at (2.128, -0.318, 1.305)
O14: at (-2.188, -0.073, 1.281)
C15: at (-1.111, 1.822, -0.929)
H16: at (3.012, -2.648, -1.425)
H17: at (-0.260, 1.799, -2.956)
H18: at (-2.140, -0.032, -1.122)
H19: at (-0.939, 3.427, -2.436)
H20: at (1.438, 0.475, -0.095)
C21: at (-0.996, -0.088, 0.653)
H22: at (-1.534, 0.304, 3.212)
H23: at (-1.757, -1.403, 2.811)
C24: at (1.316, -0.382, 0.579)
N25: at (0.062, -0.375, 1.287)

SMILES: CO/C(C[C@@H]1CO1)=N/CC(C)=O

---

H1: at (-0.994, -0.967, -1.194)
O2: at (1.440, 0.804, 2.538)
H3: at (-3.654, 1.633, -1.941)
H4: at (4.660, -0.591, 0.190)
H5: at (-1.545, 1.980, 1.136)
C6: at (1.626, -1.797, 2.127)
H7: at (-2.881, 0.161, -2.539)
H8: at (1.496, -2.051, 3.176)
S9: at (2.438, -0.199, 2.092)
C10: at (-2.707, 1.093, -1.998)
H11: at (0.663, -1.704, 1.630)
H12: at (-2.849, -0.199, 1.201)
C13: at (3.704, -0.880, -0.228)
H14: at (4.493, -2.449, -1.375)
H15: at (-2.001, 1.692, -2.572)
H16: at (0.488, 1.288, 0.273)
H17: at (-1.227, 2.769, -0.416)
C18: at (-0.906, 0.000, -0.709)
O19: at (1.374, -0.469, -0.415)
C20: at (0.287, 0.366, -0.253)
H21: at (-4.146, 0.536, 0.247)
C22: at (2.540, -0.072, 0.236)
H23: at (-2.873, 2.684, 0.209)
C24: at (3.612, -1.899, -1.079)
C25: at (-3.198, -0.003, 0.188)
H26: at (-3.384, -0.961, -0.300)
C27: at (-1.932, 2.139, 0.129)
H28: at (2.256, -2.532, 1.630)
H29: at (2.724, 1.001, 0.102)
H30: at (2.661, -2.185, -1.502)
C31: at (-2.166, 0.816, -0.592)

SMILES: C=C[C@@H](O/C=C/C(C)(C)C)[S@](C)=O